## Heats of reaction (computed, gas phase, 298.15 K, machine-learned potential, ±3 kJ/mol)

reaction: type, reaction enthalpy (kJ/mol), Gibbs energy of reaction (kJ/mol)
c1ccc(CC2CCCC2c2ccccc2)cc1 + O[N+](=O)[O-] (nitric acid) -> O=[N+]([O-])c1cccc(C2CCCC2Cc2ccccc2)c1 + O (water): nitration of the aromatic ring with nitric acid, -138, -125
c1ccc(CC2CCCC2c2ccccc2)cc1 + ClCl (chlorine) -> ClC1CC(Cc2ccccc2)C(c2ccccc2)C1 + Cl (hydrogen chloride): chlorination of a saturated carbon, -133, -126
CCc1cccc2cc(N)[nH]c12 + C (methane) -> CC (ethane) + Cc1cccc2cc(N)[nH]c12: exchange of groups with methane, 10, 6
CCc1cccc2cc(N)[nH]c12 + ClCl (chlorine) -> Nc1cc2cccc(CCCl)c2[nH]1 + Cl (hydrogen chloride): chlorination of a saturated carbon, -122, -120
O=CCn1cnnn1 + OO (hydrogen peroxide) -> O=C(O)Cn1cnnn1 + O (water): oxidation of the C(=O)-H group with hydrogen peroxide, -369, -364
O=CCn1cnnn1 + O (water) -> OC(O)Cn1cnnn1: hydration of the carbonyl group, -51, -2
CS(=O)(=O)C1(Cl)CCC1 + ClCl (chlorine) -> CS(=O)(=O)C1(Cl)CC(Cl)C1 + Cl (hydrogen chloride): chlorination of a saturated carbon, -122, -121
CS(=O)(=O)C1(Cl)CCC1 + [H][H] (hydrogen) -> CCCC(Cl)S(C)(=O)=O: opening of the four-membered ring with hydrogen, -131, -103
Cc1cccc(OC(F)(F)F)c1 + ClCl (chlorine) -> FC(F)(F)Oc1cccc(CCl)c1 + Cl (hydrogen chloride): chlorination of a saturated carbon, -111, -107
Cc1cccc(OC(F)(F)F)c1 + ClCl (chlorine) -> Cc1cc(Cl)cc(OC(F)(F)F)c1 + Cl (hydrogen chloride): chlorination of the aromatic ring, -120, -118
O=[N+]([O-])c1cnc([N+](=O)[O-])nc1 + 3 [H][H] (hydrogen) -> Nc1ncc([N+](=O)[O-])cn1 + 2 O (water): reduction of the nitro group with hydrogen, -555, -544
O=[N+]([O-])c1cnc([N+](=O)[O-])nc1 + O[N+](=O)[O-] (nitric acid) -> O=[N+]([O-])c1ncc([N+](=O)[O-])c([N+](=O)[O-])n1 + O (water): nitration of the aromatic ring with nitric acid, -66, -62